Geometry (calculated, gas phase, Å, at the energy minimum):

22
C10H9NO2
H 3.5079 0.9818 0.4222
C 0.1842 2.9470 -3.7610
N -0.7135 -0.8020 0.6932
C 0.2894 0.0025 0.1304
C 2.1722 1.6549 -1.1049
H -1.6151 -0.7905 0.2430
H -2.2044 -2.0423 3.1302
H 2.8956 2.2959 -1.5863
C -1.9294 -2.3297 2.1143
H -0.0975 3.5029 -4.6202
H -3.7446 -2.4670 1.4066
C 0.8763 1.5660 -1.6225
C -0.0577 0.7394 -1.0010
C 0.5018 2.3156 -2.7826
C -0.6373 -1.6034 1.7853
H -1.7044 -3.3971 2.1034
O -2.9428 -1.9955 1.1803
H 1.8470 -0.4833 1.5211
C 1.5825 0.0884 0.6482
O 0.3421 -1.7742 2.4859
H -1.0595 0.6738 -1.4052
C 2.5072 0.9167 0.0197

Structure: C#Cc1cccc(NC(=O)CO)c1